**Enthalpies of isomers (calculated, gas phase, 298.15 K)**

C10H13N (±2 kJ/mol)

isomer: relative enthalpy (kJ/mol)
Cc1cccc2c1CNCC2: 0
c1ccc2c(c1)CCNCC2: 11
CCC(=N)Cc1ccccc1: 18
NCC/C=C/c1ccccc1: 55
C=C[C@@H](N)Cc1ccccc1: 59
C=CC[C@@H](N)c1ccccc1: 64
CCc1ccnc(C2CC2)c1: 70
CCc1ncccc1C1CC1: 84
C=Cc1ccc(N(C)C)cc1: 93
CC[N@@]1C[C@@H]1c1ccccc1: 114
C1CCc2c([nH]c3c2CC3)C1: 164
CC#C[C@H]1C=C[C@@H](CN)C=C1: 251

C14H14FN (±3 kJ/mol)

FCNc1cccc(Cc2ccccc2)c1: 0
Fc1cccc(NCCc2ccccc2)c1: 12
Fc1ccc(-c2ccc(C3CCC3)[nH]2)cc1: 84

C10H14F3N7O2S (±1.4 kJ/mol)

CC[C@@](c1nnns1)(c1nnoc1C(F)(F)F)[C@@](C)(O)NNC: 0
CC[C@@](c1nnns1)(c1nnoc1C(F)(F)F)[C@](C)(O)NNC: 14

C14H26N4O2S (±1.3 kJ/mol)

C#CC[C@@H](CN[C@@H]1CC[C@@H]2N(C)CC[C@@]21N)CS(N)(=O)=O: 0
C#CC[C@@H](CN[C@@H]1CC[C@H]2N(C)CC[C@@]12N)CS(N)(=O)=O: 1
C#CC[C@@H](CN[C@@H]1CC[C@@H]2N(C)CC[C@]21N)CS(N)(=O)=O: 40
C#CC[C@@H](CN[C@H]1CC[C@@H]2N(C)CC[C@@]12N)CS(N)(=O)=O: 53